# Geometry (calculated, gas phase, Å, at the energy minimum)

9
C4HBrN2O
Br 3.16 -1.13 -0.09
N -2.10 2.36 -0.69
C -0.41 0.49 -0.15
C -0.66 -0.70 0.45
C -1.33 1.52 -0.45
H -1.54 -1.18 0.84
O 0.51 -1.38 0.54
C 1.42 -0.55 -0.02
N 0.95 0.57 -0.45

Structure: N#Cc1coc(Br)n1

41
C13H22N4OS
H 0.50 1.03 -3.96
H 1.94 0.21 -2.16
C 1.23 0.69 3.90
N 0.79 -1.49 4.50
H 0.27 2.48 -2.98
H 1.36 0.16 1.10
O -0.26 -2.12 -3.21
H 0.98 2.80 3.65
C 0.23 1.79 1.88
N 1.24 -0.32 -1.66
C -0.10 -1.94 1.51
H -1.80 -1.73 0.19
H 0.45 2.54 1.12
C -1.73 -0.20 -2.70
C -1.23 -1.22 -3.71
C -0.23 1.59 -3.37
N 1.49 -1.14 5.52
H -0.79 1.97 2.23
H 0.41 -1.58 -2.75
H -2.59 0.31 -3.16
C 0.14 0.57 -1.22
H 2.23 2.09 2.65
C 0.63 -0.50 3.57
H 0.95 -2.23 1.38
H -0.87 -0.71 -4.61
N -0.81 0.85 -2.27
H 1.72 -0.73 -0.86
C 0.30 0.38 1.31
H 0.56 1.55 -0.96
C 1.22 1.93 3.04
C -0.16 -0.65 2.32
C -0.73 -1.51 0.17
H -0.31 -2.05 -0.67
H -0.62 -2.77 1.98
S 1.99 0.47 5.39
H -1.02 1.92 -4.04
H -1.22 -0.45 2.55
H -2.10 -0.72 -1.82
C -0.52 0.03 0.06
H -1.48 0.54 0.13
H -2.09 -1.83 -4.02

Structure: CN(CCO)[C@H](N)[C@H]1CC[C@H]2c3nnsc3CC[C@H]12